Heats of reaction, computed (gas phase, 298.15 K, ±1.7 to 4 kJ/mol)

reaction	type	heat of reaction (kJ/mol)	ΔG (kJ/mol)
Cc1ccc(C(=S)CC(C)(C)C)cc1 + ClCl -> Cc1ccc(C(=S)C(Cl)C(C)(C)C)cc1 + Cl	chlorination of a saturated carbon	-108.0	-104.9
Cc1ccc(C(=S)CC(C)(C)C)cc1 + O[N+](=O)[O-] -> Cc1ccc(C(=S)CC(C)(C)C)cc1[N+](=O)[O-] + O	nitration of the aromatic ring with nitric acid	-118.9	-108.4
Cc1ccc(C(=S)CC(C)(C)C)cc1 + ClCl -> Cc1ccc(C(=S)CC(C)(C)C)cc1Cl + Cl	chlorination of the aromatic ring	-125.5	-119.8
Cc1ccc(C(=S)CC(C)(C)C)cc1 + ClCl -> CC(C)(C)CC(=S)c1ccc(CCl)cc1 + Cl	chlorination of a saturated carbon	-111.9	-107.0
O=[N+]([O-])Nc1cccc(CS)c1 + O[N+](=O)[O-] -> O=[N+]([O-])Nc1cccc(CS)c1[N+](=O)[O-] + O	nitration of the aromatic ring with nitric acid	-106.9	-97.3
O=[N+]([O-])Nc1cccc(CS)c1 + ClCl -> O=[N+]([O-])Nc1ccc(Cl)c(CS)c1 + Cl	chlorination of the aromatic ring	-121.5	-118.3
O=[N+]([O-])Nc1cccc(CS)c1 + ClCl -> O=[N+]([O-])Nc1cc(Cl)cc(CS)c1 + Cl	chlorination of the aromatic ring	-118.8	-116.5
O=[N+]([O-])Nc1cccc(CS)c1 + C -> CS + Cc1cccc(N[N+](=O)[O-])c1	exchange of groups with methane	11.9	0.6
Fc1ccc(C=CC2CC2Br)cc1 + Br -> Fc1ccc(C(Br)CC2CC2Br)cc1	addition of hydrogen bromide to the C=C bond	-63.1	-14.8
Fc1ccc(C=CC2CC2Br)cc1 + BrBr -> Fc1ccc(C(Br)C(Br)C2CC2Br)cc1	addition of bromine to the C=C bond	-107.9	-54.4
Fc1ccc(C=CC2CC2Br)cc1 + O -> OC(CC1CC1Br)c1ccc(F)cc1	addition of water to the C=C bond	-35.6	13.8
Fc1ccc(C=CC2CC2Br)cc1 + N -> NC1CC1C=Cc1ccc(F)cc1 + Br	exchange of bromine for amino	4.7	6.5
CC(=O)ON1CCC(N(C)C)CC1=O + ClCl -> CC(=O)ON1C(=O)CC(N(C)C)CC1Cl + Cl	chlorination of a saturated carbon	-126.7	-126.4
CC(=O)ON1CCC(N(C)C)CC1=O + ClCl -> CN(C)C1CCN(OC(=O)CCl)C(=O)C1 + Cl	chlorination of a saturated carbon	-94.0	-89.9
CC(=O)ON1CCC(N(C)C)CC1=O + C -> CC + CN(C)C1CCN(OC=O)C(=O)C1	exchange of groups with methane	45.8	43.3
CC(=O)c1ccc2cc(S(C)(=O)=O)oc2c1 + ClCl -> CC(=O)c1ccc2cc(S(=O)(=O)CCl)oc2c1 + Cl	chlorination of a saturated carbon	-94.6	-91.1
CC(=O)c1ccc2cc(S(C)(=O)=O)oc2c1 + ClCl -> CC(=O)c1cc2oc(S(C)(=O)=O)cc2cc1Cl + Cl	chlorination of the aromatic ring	-99.7	-96.7
CC(=O)c1ccc2cc(S(C)(=O)=O)oc2c1 + O[N+](=O)[O-] -> CC(=O)c1ccc2cc(S(C)(=O)=O)oc2c1[N+](=O)[O-] + O	nitration of the aromatic ring with nitric acid	-78.3	-71.9
CC(=O)c1ccc2cc(S(C)(=O)=O)oc2c1 + C -> CC + CS(=O)(=O)c1cc2ccc(C=O)cc2o1	exchange of groups with methane	36.9	33.6
OCCC1C2CCCC12 + [H][H] -> OCCC1CCCCC1	opening of the three-membered ring with hydrogen	-155.3	-119.9
OCCC1C2CCCC12 + ClCl -> OCCC1C2CCCC12Cl + Cl	chlorination of a saturated carbon	-124.8	-122.7
OCCC1C2CCCC12 + ClCl -> OC(Cl)CC1C2CCCC21 + Cl	chlorination of a saturated carbon	-145.1	-143.4
OCCC1C2CCCC12 + [H][H] -> OCCCC1CCCC1	opening of the three-membered ring with hydrogen	-130.1	-101.6
O=C(CCF)NCBr + ClCl -> O=C(CC(F)Cl)NCBr + Cl	chlorination of a saturated carbon	-124.8	-121.2
O=C(CCF)NCBr + N -> NCNC(=O)CCF + Br	exchange of bromine for amino	8.3	10.6
O=C(CCF)NCBr + C -> CCC(=O)NCBr + CF	exchange of groups with methane	24.2	16.9
O=C(CCF)NCBr + C -> CC(=O)NCBr + CCF	exchange of groups with methane	9.6	-2.9
O=C(NC[N+](=O)[O-])C(CCl)C1CC1 + O -> O=C(NC[N+](=O)[O-])C(CO)C1CC1 + Cl	exchange of chlorine for hydroxyl	17.8	21.1
O=C(NC[N+](=O)[O-])C(CCl)C1CC1 + [H][H] -> CC(C)C(CCl)C(=O)NC[N+](=O)[O-]	opening of the three-membered ring with hydrogen	-153.2	-118.5
O=C(NC[N+](=O)[O-])C(CCl)C1CC1 + C -> CC(CCl)C1CC1 + O=CNC[N+](=O)[O-]	exchange of groups with methane	40.4	27.3
O=C(NC[N+](=O)[O-])C(CCl)C1CC1 + O -> NC[N+](=O)[O-] + O=C(O)C(CCl)C1CC1	hydrolysis of the C(=O)-N bond	23.0	12.5
COC(=O)C=CC(O)CCO -> COC(=O)C=CC(O)CC=O + [H][H]	loss of hydrogen from the alcohol	71.0	30.9
COC(=O)C=CC(O)CCO + Br -> COC(=O)CC(Br)C(O)CCO	addition of hydrogen bromide to the C=C bond	-70.1	-27.3
COC(=O)C=CC(O)CCO + O -> COC(=O)CC(O)C(O)CCO	addition of water to the C=C bond	-52.5	-2.7
COC(=O)C=CC(O)CCO -> COC(=O)C=CC(=O)CCO + [H][H]	loss of hydrogen from the alcohol	60.7	19.6
COC(=O)c1ccnc(C2CC2)n1 + ClCl -> COC(=O)c1nc(C2CC2)ncc1Cl + Cl	chlorination of the aromatic ring	-98.0	-96.9
COC(=O)c1ccnc(C2CC2)n1 + [H][H] -> CCCc1nccc(C(=O)OC)n1	opening of the three-membered ring with hydrogen	-141.5	-109.9
COC(=O)c1ccnc(C2CC2)n1 + O -> CO + O=C(O)c1ccnc(C2CC2)n1	hydrolysis of the C(=O)-O bond	8.8	5.0
COC(=O)c1ccnc(C2CC2)n1 + ClCl -> COC(=O)c1ccnc(C2(Cl)CC2)n1 + Cl	chlorination of a saturated carbon	-103.1	-99.0
Cc1cccc(C(=O)NCC(=O)O)c1 + C -> Cc1cccc(C)c1 + O=CNCC(=O)O	exchange of groups with methane	37.6	24.1
Cc1cccc(C(=O)NCC(=O)O)c1 + ClCl -> Cc1ccc(Cl)c(C(=O)NCC(=O)O)c1 + Cl	chlorination of the aromatic ring	-111.9	-108.4
Cc1cccc(C(=O)NCC(=O)O)c1 -> CNC(=O)c1cccc(C)c1 + O=C=O	loss of carbon dioxide	-22.6	-69.6
Cc1cccc(C(=O)NCC(=O)O)c1 + ClCl -> Cc1cc(C(=O)NCC(=O)O)ccc1Cl + Cl	chlorination of the aromatic ring	-126.1	-121.0
OCOCF + ClCl -> OC(Cl)OCF + Cl	chlorination of a saturated carbon	-135.5	-133.3
OCOCF -> O=COCF + [H][H]	loss of hydrogen from the alcohol	29.4	-6.0
OCOCF + ClCl -> OCOC(F)Cl + Cl	chlorination of a saturated carbon	-128.5	-124.7